Geometry (calculated, isolated molecules, Å, at the energy minimum):

NN[C@H]1NC[C@H](C(F)F)c2c(cccc2B(O)O)N1, C10H15BF2N4O2:

34
NN[C@H]1NC[C@H](C(F)F)c2c(cccc2B(O)O)N1
C 1.6923 1.6474 -0.2959
C 0.5197 -0.3811 0.3180
H -2.4686 2.3976 -0.4078
C -1.9636 -0.9158 -0.1169
N -0.8963 2.3920 -2.5773
H 3.7912 -0.9927 -0.3923
O 2.4043 -3.4946 -0.4753
F -0.0582 -1.1560 3.0538
H -0.4320 2.7562 0.2395
H -2.3328 1.0370 -2.4355
C -1.8427 1.5039 -0.5378
H 1.1759 -2.5973 2.2697
H 2.5854 -3.0535 -1.3050
H -1.6503 -1.1532 -1.1313
C 1.7106 -1.1072 0.1462
H -2.7073 -1.6514 0.1825
O 1.5162 -3.2257 1.6289
C 2.8712 -0.4369 -0.2624
N -0.6571 1.7729 0.2773
H -1.2629 3.2715 -2.2211
H 3.7760 1.4490 -0.7535
H 1.6777 2.7190 -0.4566
C 2.8703 0.9358 -0.4629
C -1.0301 -0.6562 2.2234
F -2.2073 -1.1930 2.6462
H 0.0970 2.3651 -2.3928
H -3.0728 0.5653 0.7586
H -1.0673 0.4196 2.3738
B 1.8591 -2.6529 0.4478
N -1.4925 1.2819 -1.9300
H -0.5481 -2.1492 0.8446
N -2.6318 0.3759 -0.1300
C -0.7373 -1.0753 0.7984
C 0.5125 1.0017 0.0757

Rotational constants (GHz): 0.475, 0.351, 0.252

O=[N+]([O-])c1cnc(CC[C@H]2CCCC[C@H]3S[C@@H]4CCCC[C@@H]4[C@H]23)s1, C18H26N2O2S2:

50
O=[N+]([O-])c1cnc(CC[C@H]2CCCC[C@H]3S[C@@H]4CCCC[C@@H]4[C@H]23)s1
S 2.9212 -2.1440 0.3908
H 1.4948 0.7980 3.5792
H -5.1658 0.6100 -0.9608
C 0.2459 -2.7308 -0.2424
H -4.0223 -0.5726 -2.7095
C 3.9152 -1.7391 -0.9406
H 0.7390 -0.5524 1.2487
C -0.9502 -0.5807 -1.1013
O 5.9385 -1.1360 -1.7780
C -3.5249 1.0428 0.3320
H 0.1436 -2.4921 0.8166
C 1.6996 2.5477 2.3583
H 0.1804 -3.8191 -0.3189
H -3.5685 -1.3095 -1.1940
H -0.6998 0.1354 2.9900
C 0.8531 1.5960 3.1915
H 1.0958 3.4042 2.0515
C 0.1690 0.3570 1.0426
H -4.0342 1.9142 0.7482
H -1.8238 -2.5117 -0.6824
H 2.8628 0.9947 1.4317
H -0.7788 -2.4707 -2.0927
H -1.7384 1.9907 -0.4120
H 0.4968 2.1615 -0.0990
C 2.2281 1.8326 1.1227
H 0.0061 -0.2278 -1.4901
H 3.6374 -1.5330 -3.0774
H 0.4293 2.1054 4.0586
H -3.7517 0.2081 1.0020
N 5.3002 -1.4093 -0.7724
C -0.2636 0.9364 2.3891
H 2.5233 2.9294 2.9625
C 1.6063 -2.3217 -0.7181
C -4.0907 0.7756 -1.0563
H -3.9694 1.6733 -1.6701
C -0.8823 -2.1131 -1.0675
C 1.0794 1.3112 0.2656
C -2.0182 1.2939 0.3809
O 5.7393 -1.4248 0.3717
H -1.7472 -0.7100 -3.0637
S -1.6066 2.0969 1.9765
C -1.9901 -0.1628 -2.1502
H 1.4817 0.8009 -0.6120
H -1.8591 0.8943 -2.3945
H -1.6681 -0.7223 0.9274
C 3.2178 -1.7595 -2.1112
C -3.4594 -0.3996 -1.7908
H 2.8540 2.5015 0.5306
N 1.9014 -2.0915 -1.9728
C -1.1469 0.0225 0.3103

Rotational constants (GHz): 0.328, 0.144, 0.112

CS(=O)(=O)N(Br)C(=O)O, C2H4BrNO4S:

13
CS(=O)(=O)N(Br)C(=O)O
O 2.1551 -0.7765 0.5700
H 1.4268 -1.4244 0.5288
S -0.7252 -0.6385 -0.4251
H -0.8209 0.4568 1.6463
H -2.4001 -0.1871 1.1044
H -1.7561 1.3085 0.3697
O -0.2101 -1.8224 0.2015
C -1.5014 0.3473 0.8065
O 2.6385 1.1945 -0.3319
Br 0.2525 1.7613 -1.8652
N 0.6262 0.2378 -0.8726
C 1.8934 0.2779 -0.1826
O -1.5787 -0.7351 -1.5498

Rotational constants (GHz): 1.312, 0.984, 0.647

C[C@H](Cl)C(F)(F)F, C3H4ClF3:

11
C[C@H](Cl)C(F)(F)F
H -0.1451 2.0605 0.7445
C -0.5157 0.1941 -0.2272
F 0.4251 -1.7921 0.6606
C 0.1446 -1.1513 -0.4720
H 0.5484 0.6652 1.5788
Cl -2.0840 -0.0702 0.5659
H -0.7260 0.6193 -1.2053
F -0.6101 -1.9506 -1.2210
C 0.3579 1.1082 0.6044
F 1.2994 -0.9621 -1.1260
H 1.3055 1.2789 0.0973

Rotational constants (GHz): 3.095, 1.780, 1.439